# Geometry, computed (gas phase, Å, at the energy minimum)

## C1CSC[C@H]2NCC[C@]2(SC[C@H]2CSCN[C@H]3CNCC[C@H]23)C1, C17H31N3S3

54
C17H31N3S3
H 1.448 4.407 0.511
H 2.523 3.142 2.079
C 1.759 0.283 0.530
C 1.968 -1.070 1.212
N 2.124 0.265 3.329
C -2.060 1.006 0.820
H 2.923 1.973 -1.712
S -4.507 0.902 -0.627
H 3.591 1.474 0.518
C 1.926 1.531 -1.715
H -1.918 -3.075 0.323
S 0.809 2.799 -1.070
H 1.649 1.389 -2.760
N 2.012 2.613 1.380
H -1.038 -0.792 1.340
C 1.933 0.174 -0.989
C -3.162 -1.435 -1.318
C -1.816 -3.294 -1.833
C -1.788 -1.184 -0.630
H 0.628 -1.118 2.912
H -2.391 1.827 -1.155
H 0.998 -1.786 -1.218
H 3.617 1.705 3.091
H 0.741 0.621 0.734
H -2.612 -1.986 -3.174
C 3.189 0.863 2.543
H 2.858 3.666 -0.270
H 2.992 -1.408 1.029
H 2.203 -1.826 3.219
H 1.346 0.912 3.335
H -3.347 0.283 -2.629
H -1.079 1.480 0.749
H 1.316 -1.829 0.782
C 0.968 -0.802 -1.675
H 2.930 -0.254 -1.163
C -3.931 -0.260 -1.882
H -3.196 2.694 0.136
H -3.784 -1.875 -0.530
C 1.890 3.459 0.208
H -1.004 -3.315 -2.560
H 1.302 -0.934 -2.705
S -0.759 -0.257 -1.845
C -1.362 -2.649 -0.516
C 1.694 -0.998 2.720
H 3.988 0.128 2.432
H -2.150 -4.319 -1.675
N -2.927 -2.457 -2.335
H -2.448 1.233 1.815
H -2.771 -0.985 1.227
H -0.307 -2.802 -0.303
C 2.709 1.339 1.167
C -2.937 1.698 -0.221
H -4.828 -0.641 -2.372
C -1.910 -0.517 0.740

Rotational constants (GHz): 0.327, 0.155, 0.141

## C1CSC[C@H]2NCC[C@]2(SC[C@H]2CSCN[C@@H]3CNCC[C@H]23)C1, C17H31N3S3

54
C17H31N3S3
H 4.862 -0.252 -0.320
C 3.939 -0.180 1.501
H -4.509 -0.803 -0.648
H -2.287 0.810 1.606
C 1.269 -2.633 0.463
H -4.123 2.258 2.419
H 0.351 -2.246 0.912
H -4.701 3.391 0.481
S 1.664 -0.161 -0.777
H -2.250 0.579 -2.111
H -3.914 -0.961 1.008
H 3.885 -2.869 0.312
H -2.577 3.114 2.451
H -0.932 2.711 0.789
N -3.909 3.757 0.997
N 4.613 -0.906 0.408
H 0.107 -4.093 -0.546
H 1.689 -3.342 1.186
C 2.062 -4.186 -1.401
H -3.434 5.070 -0.545
C -2.711 1.571 0.946
H 0.501 -2.714 -1.555
H 1.678 -5.001 -2.016
H -3.853 1.353 -0.751
H 0.791 1.397 0.831
C -3.338 2.682 1.795
H 4.552 -0.182 2.402
H 1.846 -0.303 2.150
H -0.099 -0.138 0.854
C 2.627 -0.924 1.715
H 2.783 -1.773 2.386
C -1.598 2.198 0.084
C -0.709 1.222 -0.706
H -0.759 -0.336 -2.187
S 3.110 -3.311 -2.586
C -1.457 0.143 -1.503
H -0.185 1.831 -1.454
C 2.267 -1.486 0.335
H -1.409 3.791 -1.359
N -3.772 0.933 0.162
H 5.014 -2.154 -1.767
C 3.677 -1.898 -0.151
C 0.355 0.614 0.209
H 3.750 0.856 1.219
C 3.943 -1.998 -1.643
H 3.685 -1.050 -2.117
H -2.892 2.883 -1.534
H 2.673 -4.642 -0.621
C -2.933 4.327 0.076
C 0.906 -3.393 -0.803
S -2.127 -1.223 -0.523
C -3.728 -0.492 0.042
H -2.191 4.859 0.678
C -2.203 3.299 -0.791

Rotational constants (GHz): 0.413, 0.113, 0.101

## B(CCc1ccccc1)c1ccncc1, C13H14BN

29
C13H14BN
C -1.523 -2.447 -0.698
H -2.284 2.377 0.076
H 1.827 0.572 -2.216
H -2.032 -1.937 -3.862
H 3.460 -0.196 -0.296
C 2.403 -0.141 -0.018
C -1.030 0.714 2.745
B 1.526 -0.160 -1.317
H 0.061 -1.708 0.535
H 1.043 0.236 3.033
C -0.355 -1.733 -0.463
H 2.831 1.216 1.621
C -1.538 -1.863 -2.901
C 0.251 -1.028 -1.510
H 0.025 -0.576 -3.607
N -2.115 -2.525 -1.895
C 0.313 0.706 2.385
H 2.197 -0.977 0.653
H 2.428 2.029 0.115
H 0.100 2.364 -0.554
C -0.215 1.900 0.374
C 0.737 1.294 1.193
C -1.560 1.908 0.727
C -0.382 -1.106 -2.756
H -1.341 0.255 3.673
H -3.017 1.314 2.189
C 2.172 1.181 0.753
H -2.010 -2.983 0.106
C -1.972 1.312 1.914

Rotational constants (GHz): 0.910, 0.475, 0.381

## CSCCC[N+](=O)[O-], C4H9NO2S

17
C4H9NO2S
H 0.899 0.648 -1.633
S 1.778 0.319 0.561
H -2.328 -0.836 0.799
H 2.314 2.457 1.395
C -1.272 -0.935 0.565
O -0.282 -3.044 0.502
H -1.040 1.080 -0.043
H -0.664 -0.910 1.463
H 0.888 -1.035 -1.139
C -0.827 0.094 -0.456
C 1.641 2.114 0.614
H 1.950 2.548 -0.335
H 0.632 2.437 0.859
H -1.429 -0.019 -1.358
N -1.109 -2.306 -0.009
C 0.652 -0.022 -0.809
O -1.801 -2.587 -0.977

Rotational constants (GHz): 3.809, 0.871, 0.797

## N[C@H](C[C@H]1C[C@H](Cl)O1)c1n[nH]c(O/C=N/O)n1, C8H12ClN5O3

29
C8H12ClN5O3
C -0.637 3.548 2.622
H 1.036 3.724 5.041
N 1.063 1.518 1.492
O 0.345 -2.974 -0.615
N 1.403 0.598 -2.774
H -1.843 -3.140 -2.265
H -0.029 -1.560 -2.870
H -0.336 -4.851 -1.212
C -0.024 2.037 0.907
H -0.866 -1.406 0.066
H 0.710 1.322 -2.922
H -1.052 -0.303 -2.158
C 0.805 0.632 -0.381
O 0.265 4.015 4.551
H -1.388 4.287 2.862
C -0.655 -1.935 -0.865
C -1.691 -3.019 -1.195
O -0.848 2.980 1.417
Cl -1.040 -4.589 1.000
N -0.234 1.516 -0.273
C -0.230 -0.997 -1.958
H 1.834 -0.892 -1.388
C 1.022 -0.199 -1.608
H 2.279 1.071 -2.594
N 1.615 0.595 0.659
C -0.637 -3.975 -0.647
N 0.335 3.245 3.382
H 1.437 1.744 2.397
H -2.639 -2.993 -0.669

Rotational constants (GHz): 0.620, 0.191, 0.160